Computed positions (Å), relaxed positions (Å), forces (eV/Å, ±0.009) and work on the way back, half of force times distance (eV), distorted molecules. Atoms in the order of the SMILES, hydrogens last

# C/N=C(/Cc1ccc(C(F)(F)F)cc1)C(C)C

atom x y z x0 y0 z0 Fx Fy Fz work
C1 3.62 0.74 -1.00 3.69 0.73 -0.96 4.50 1.32 2.90 0.21
N2 2.62 -0.15 -1.19 2.62 -0.22 -1.23 7.44 -5.09 -0.50 0.19
C3 1.52 0.15 -1.28 1.42 0.20 -1.34 -13.69 4.29 -1.05 0.82
C4 0.34 -0.84 -1.57 0.37 -0.86 -1.59 2.51 -3.52 3.22 0.04
C5 -0.61 -1.16 -0.30 -0.47 -1.12 -0.37 12.57 0.19 -1.05 0.92
C6 0.10 -1.45 0.93 0.14 -1.55 0.81 7.69 0.86 -10.43 0.74
C7 -0.65 -1.73 1.85 -0.61 -1.77 1.96 1.15 -4.93 12.61 0.82
C8 -1.92 -1.50 1.90 -1.98 -1.55 1.94 -7.20 1.57 -1.65 0.14
C9 -2.72 -1.82 3.02 -2.80 -1.82 3.17 -3.34 -3.04 7.57 0.70
F10 -3.37 -3.15 3.21 -3.19 -3.10 3.23 3.20 0.36 -1.38 0.28
F11 -3.85 -1.23 3.23 -3.91 -1.07 3.21 -1.33 3.42 -1.65 0.33
F12 -2.15 -1.61 4.35 -2.11 -1.57 4.29 0.69 -0.73 -2.82 0.08
C13 -2.69 -1.02 0.78 -2.61 -1.13 0.77 2.35 -2.09 2.80 0.19
C14 -1.84 -1.02 -0.30 -1.85 -0.92 -0.38 -11.11 3.37 -5.66 0.45
C15 0.90 1.64 -1.16 1.00 1.65 -1.20 6.91 -0.36 -1.42 0.37
C16 -0.08 1.96 -2.13 -0.17 2.03 -2.11 -2.44 0.28 -0.40 0.12
C17 0.68 2.00 0.26 0.66 1.98 0.26 -3.90 0.55 -1.16 0.03
H18 4.55 0.16 -0.79 4.59 0.18 -0.70 -0.45 0.20 0.41 0.01
H19 3.46 1.37 -0.07 3.46 1.41 -0.13 0.25 -0.23 -1.31 0.03
H20 4.04 1.29 -1.83 3.91 1.33 -1.84 -1.00 0.66 -0.62 0.08
H21 0.89 -1.79 -1.91 0.90 -1.77 -1.87 -0.91 0.95 0.87 0.02
H22 -0.25 -0.63 -2.36 -0.28 -0.57 -2.42 -1.76 1.37 -2.38 0.14
H23 1.25 -1.72 0.83 1.21 -1.70 0.82 -2.57 0.92 0.46 0.06
H24 -0.16 -2.24 2.88 -0.13 -2.10 2.87 -1.37 1.47 -2.63 0.10
H25 -3.75 -0.92 0.83 -3.68 -0.96 0.76 -0.15 0.27 -0.26 0.00
H26 -2.36 -0.69 -1.36 -2.34 -0.59 -1.28 1.33 -0.92 2.57 0.07
H27 1.81 2.28 -1.61 1.85 2.26 -1.49 -1.21 -1.04 1.53 0.08
H28 0.15 1.77 -3.15 0.03 1.77 -3.15 0.45 -0.55 -1.05 -0.03
H29 -0.99 1.52 -1.86 -1.09 1.53 -1.80 -1.87 -1.51 -0.04 0.08
H30 -0.41 2.95 -2.08 -0.35 3.10 -2.06 0.20 1.96 0.11 0.15
H31 0.46 3.07 0.28 0.46 3.05 0.36 -0.11 -0.12 0.43 0.02
H32 -0.22 1.41 0.60 -0.23 1.44 0.58 0.94 0.76 0.12 0.01
H33 1.50 1.80 0.82 1.48 1.72 0.93 2.22 -0.62 1.86 0.10

Sum of the work: 7.37 eV. Energy above the relaxed shape: 7.18 eV

# N#Cc1ccc(CC(=N)B(O)O)cc1

atom x y z x0 y0 z0 Fx Fy Fz work
N1 -4.10 -2.85 -1.85 -4.11 -2.80 -1.89 1.25 1.91 0.75 0.03
C2 -3.39 -2.01 -1.43 -3.34 -2.09 -1.40 0.19 -1.53 0.12 0.07
C3 -2.34 -1.14 -0.78 -2.40 -1.19 -0.80 -4.12 -5.35 -0.54 0.26
C4 -1.75 -1.60 0.37 -1.72 -1.58 0.36 1.91 0.60 1.76 0.03
C5 -0.85 -0.68 0.98 -0.81 -0.72 0.94 1.20 -1.67 1.02 0.04
C6 -0.60 0.56 0.37 -0.56 0.54 0.40 0.84 -0.97 1.86 0.05
C7 0.44 1.48 1.05 0.44 1.46 1.04 0.93 -3.38 -3.12 0.05
C8 1.86 0.86 1.10 1.81 0.82 1.13 -1.72 -0.31 -0.65 0.04
N9 2.29 0.57 2.25 2.30 0.62 2.30 0.69 -0.41 1.14 0.02
B10 2.60 0.40 -0.24 2.59 0.39 -0.19 -0.30 0.46 1.61 0.04
O11 3.92 0.16 -0.01 3.92 0.13 -0.05 -0.47 0.05 -0.55 0.01
O12 1.94 0.21 -1.40 2.01 0.26 -1.41 4.47 -0.86 -0.67 0.14
C13 -1.31 0.82 -0.76 -1.25 0.92 -0.75 2.96 6.52 0.03 0.41
C14 -2.19 0.04 -1.35 -2.17 0.06 -1.35 -0.46 0.29 -1.35 0.00
H15 -1.86 -2.61 0.78 -1.91 -2.56 0.79 -0.28 0.76 -0.44 0.02
H16 -0.18 -0.98 1.88 -0.27 -1.02 1.84 -1.54 0.50 -1.52 0.09
H17 0.56 2.31 0.48 0.51 2.38 0.47 -0.12 2.67 -1.57 0.10
H18 0.09 1.71 1.96 0.13 1.71 2.06 -0.91 0.84 3.48 0.16
H19 3.20 0.10 2.19 3.23 0.20 2.22 -0.11 0.28 -0.07 0.01
H20 4.35 -0.13 -0.80 4.32 -0.16 -0.87 0.55 -0.30 -0.50 0.01
H21 1.06 0.38 -1.38 1.06 0.37 -1.41 -3.97 0.72 0.16 -0.01
H22 -1.13 1.87 -1.15 -1.08 1.90 -1.18 -0.29 -1.37 0.11 -0.03
H23 -2.68 0.26 -2.24 -2.70 0.36 -2.25 -0.70 0.56 -1.06 0.04

Sum of the work: 1.59 eV. Energy above the relaxed shape: 1.59 eV